Bond dissociation enthalpy by substituent (computed, isolated molecules, 298.15 K, machine-learned potential, ±1.9 kJ/mol)

substituent: molecule | product | bond dissociation enthalpy (kJ/mol)
nitro: O=C(CC(O)CO)C[N+](=O)[O-] | [CH2]C(=O)C[N+](=O)[O-] + O[CH]CO | 341.6
isopropenyl: C=C(C)CC(=O)CC(O)CO | [CH2]C(=O)CC(=C)C + O[CH]CO | 343.4
acetoxy: CC(=O)OCC(=O)CC(O)CO | [CH2]C(=O)COC(C)=O + O[CH]CO | 348.7
4-nitrophenyl: O=C(Cc1ccc([N+](=O)[O-])cc1)CC(O)CO | [CH2]C(=O)Cc1ccc([N+](=O)[O-])cc1 + O[CH]CO | 348.8
H: CC(=O)CC(O)CO | [CH2]C(C)=O + O[CH]CO | 349.6
trimethylsilyl: C[Si](C)(C)CC(=O)CC(O)CO | [CH2]C(=O)C[Si](C)(C)C + O[CH]CO | 352.0

trimethylsilyl: C[Si](C)(C)c1cccc([SiH3])c1 | C[Si](C)(C)c1cc[c]c([SiH3])c1 + [H] | 464.3
H: [SiH3]c1ccccc1 | [SiH3]c1[c]cccc1 + [H] | 465.8
methoxycarbonyl: COC(=O)c1cccc([SiH3])c1 | COC(=O)c1cc[c]c([SiH3])c1 + [H] | 465.9
methyl: Cc1cccc([SiH3])c1 | Cc1cc[c]c([SiH3])c1 + [H] | 466.6
chloromethyl: [SiH3]c1cccc(CCl)c1 | [SiH3]c1[c]ccc(CCl)c1 + [H] | 466.7
vinyl: C=Cc1cccc([SiH3])c1 | C=Cc1cc[c]c([SiH3])c1 + [H] | 466.9